Calculated geometry and vibrations (gas phase, Å, at the energy minimum)

NS(=O)(=O)[C@H]1CC[C@@]2(SC[C@H]3CCCSCC3)SCS[C@H]2S1, C13H23NO2S6

45
NS(=O)(=O)[C@H]1CC[C@@]2(SC[C@H]3CCCSCC3)SCS[C@H]2S1 C13H23NO2S6
H 6.3426 0.1640 -2.0475
H 3.1111 1.7376 -0.6982
C 4.3555 -0.5294 -2.4801
H 2.7338 -1.2070 -0.3553
H -4.2685 -2.2239 1.7418
H -6.0174 0.2639 -1.2501
H 2.0876 1.2824 0.6395
C 0.8452 -0.3050 -0.8243
S -5.7517 -0.9707 0.5553
H 4.4566 1.5803 1.2970
H 0.4760 -1.0271 -1.5516
H 4.5794 -0.3723 -3.5389
H -0.3403 3.0620 2.8286
S -1.0786 2.0002 0.8391
C -2.3153 -0.1772 -0.2273
C -0.2903 2.0456 2.4453
H 5.1193 1.3683 -1.7078
S -3.7180 0.0479 2.3723
H 4.5514 -1.5823 -2.2685
H -3.0312 0.6307 -0.3742
C 2.3755 -0.2822 -0.8197
H 2.3081 -0.9630 -2.8615
H 2.6304 0.7482 -2.6778
S 0.2173 -0.7448 0.8167
C -1.3440 0.2088 0.8971
O -6.5807 -0.6785 1.6800
H -3.5644 -1.8460 -0.7982
C -3.0650 -1.4644 0.0925
H 0.7420 1.7101 2.3808
N -5.5532 0.3780 -0.3603
C 2.8722 -0.2385 -2.2689
H 0.4569 0.6854 -1.0757
C 4.0910 0.6452 0.8739
S -1.2164 0.9579 3.5630
H -2.3528 -2.2296 0.4052
C -4.1155 -1.2897 1.1981
H -1.6620 -1.1533 2.5475
H -1.7583 -0.2941 -1.1558
S 5.4702 -0.2212 0.0717
C 2.8860 0.9188 -0.0117
C -1.9174 -0.1244 2.2899
H -5.8315 1.2174 0.1280
C 5.3349 0.3007 -1.6559
H 3.8029 -0.0052 1.7007
O -6.0732 -2.0242 -0.3547

Vibrational wavenumbers, cm⁻¹: 15, 28, 36, 44, 55, 62, 95, 99, 122, 138, 146, 170, 177, 200, 205, 227, 234, 242, 271, 276, 293, 307, 333, 335, 356, 358, 380, 400, 424, 428, 434, 489, 490, 496, 508, 537, 567, 621, 644, 652, 698, 710, 716, 719, 761, 768, 778, 791, 810, 819, 830, 853, 864, 870, 894, 902, 918, 951, 961, 991, 1001, 1034, 1035, 1044, 1071, 1093, 1096, 1101, 1108, 1133, 1140, 1154, 1159, 1164, 1194, 1196, 1213, 1225, 1226, 1234, 1255, 1274, 1276, 1285, 1291, 1308, 1317, 1335, 1345, 1351, 1360, 1387, 1393, 1400, 1406, 1411, 1447, 1465, 1473, 1483, 1487, 1491, 1492, 1499, 1503, 1587, 3007, 3019, 3024, 3031, 3036, 3047, 3050, 3051, 3056, 3056, 3068, 3070, 3071, 3072, 3077, 3097, 3099, 3102, 3104, 3117, 3142, 3532, 3647
Zero-point energy: 951.1 kJ/mol
Entropy at 298.15 K (vibrations below 60 cm^-1 counted as 60): 681.1 J/(mol K)
Rotational constants (GHz): 0.420, 0.081, 0.073

NS(=O)(=O)[C@H]1CC[C@H]2[C@H](CCO)CNC[C@H]2N1, C10H21N3O3S

38
NS(=O)(=O)[C@H]1CC[C@H]2[C@H](CCO)CNC[C@H]2N1 C10H21N3O3S
H 0.3336 -2.4125 1.3791
H -2.5020 2.3304 0.7303
C -0.1725 0.3203 -1.7175
C 2.1031 0.6394 -0.6951
C -2.0705 0.3707 0.0055
O 4.2504 1.5044 -1.8956
H -3.5185 -1.1438 0.5007
H 1.7041 0.2621 -2.7889
H 2.1087 1.5663 -0.1052
H 3.6855 -0.8171 -2.9105
N 1.6729 -0.5250 0.0557
O -2.1427 0.0990 3.2094
H 0.3440 -0.0127 1.6299
H -0.8614 0.8621 -2.3657
H 3.5748 -1.7440 -1.5027
S 3.8420 0.4225 -1.0620
C -0.2657 -1.8192 0.6886
H 2.3274 -0.6759 0.8145
C -0.5567 0.5226 -0.2532
H 1.2669 1.8652 -2.2365
H -2.4049 -1.5998 -0.7963
H -0.2537 -0.7359 -1.9785
N 3.9825 -0.9368 -1.9541
C -2.5965 1.3075 1.1083
N -1.6390 -1.7551 1.1692
C 0.3096 -0.4117 0.6119
H -0.1947 -2.2858 -0.3029
H -0.8631 1.5062 2.3782
H -2.5702 0.7070 -0.9082
C 1.2606 0.8126 -1.9591
C -1.9336 1.2847 2.4785
O 4.4691 0.1530 0.1922
H -1.9013 -0.6484 2.6311
H -1.9883 -2.6864 1.3504
H -3.6649 1.1195 1.2425
C -2.4796 -1.0916 0.1753
H -2.3605 2.0913 3.0742
H -0.2953 1.5547 0.0066

Vibrational wavenumbers, cm⁻¹: 39, 45, 55, 109, 123, 144, 165, 208, 216, 229, 243, 259, 305, 322, 337, 390, 414, 420, 433, 448, 462, 480, 498, 532, 565, 587, 602, 646, 723, 760, 770, 787, 806, 845, 871, 878, 898, 916, 930, 963, 990, 1007, 1025, 1034, 1040, 1051, 1077, 1087, 1111, 1126, 1131, 1156, 1166, 1177, 1181, 1191, 1203, 1220, 1244, 1258, 1262, 1298, 1306, 1314, 1326, 1332, 1349, 1360, 1374, 1388, 1393, 1395, 1398, 1413, 1416, 1418, 1432, 1472, 1480, 1484, 1494, 1503, 1508, 1514, 1518, 1525, 1596, 2962, 2976, 2978, 2979, 3002, 3010, 3025, 3028, 3048, 3062, 3065, 3079, 3086, 3087, 3089, 3116, 3495, 3514, 3534, 3536, 3654
Zero-point energy: 876.2 kJ/mol
Entropy at 298.15 K (vibrations below 60 cm^-1 counted as 60): 531.1 J/(mol K)
Rotational constants (GHz): 0.927, 0.220, 0.217

NS(=O)(=O)[C@H]1CC[C@H]2[C@H](CCO)CNC[C@@H]2N1, C10H21N3O3S

38
NS(=O)(=O)[C@H]1CC[C@H]2[C@H](CCO)CNC[C@@H]2N1 C10H21N3O3S
H 2.1390 0.2130 0.7082
N -0.7751 2.1177 -4.2257
C 0.1894 -0.4676 0.1670
O 0.6380 2.4200 -2.2013
H -1.5623 1.7863 2.0270
H 2.7711 -1.6471 2.1915
H 0.3328 -3.1283 1.1137
H -0.0890 1.6470 0.2248
O -1.7129 3.2420 -2.2037
H 1.6359 -3.7788 2.0899
H -2.3006 0.2150 1.6700
H -2.2861 0.5691 -2.6422
C -1.3932 0.6669 -2.0222
N -1.7930 0.7200 -0.6446
H -2.4286 1.4959 -0.5003
C -1.3528 0.7510 1.7323
C 1.9854 -1.7736 1.4427
H -1.0503 -1.4001 -2.2059
H -0.7339 0.3759 3.6390
C -0.4446 -0.4948 -2.2796
H 0.1461 2.2420 -4.6206
H -0.1556 -1.7873 2.9668
H -0.4326 -1.3427 0.3782
O 0.3721 -2.5922 3.1124
C -0.7096 0.7485 0.3417
C 1.3565 -0.3985 1.1686
C 0.6962 -0.5582 -1.2695
N -0.4903 0.0723 2.7059
H 1.2477 -1.4889 -1.4132
H -0.0640 -0.4406 -3.2998
H 2.4779 -2.1241 0.5306
H -1.4574 2.7413 -4.6328
C 0.9241 0.3420 2.4460
S -0.7344 2.2660 -2.5836
H 1.3900 0.2636 -1.4498
C 1.0472 -2.8801 1.9066
H 1.1126 1.4170 2.3340
H 1.5041 -0.0096 3.2979

Vibrational wavenumbers, cm⁻¹: 33, 44, 48, 77, 116, 160, 195, 199, 208, 228, 248, 268, 286, 313, 339, 353, 393, 401, 418, 450, 464, 475, 504, 511, 549, 575, 624, 660, 668, 754, 772, 787, 799, 828, 866, 877, 888, 902, 921, 941, 972, 984, 1016, 1037, 1058, 1069, 1080, 1085, 1107, 1121, 1131, 1155, 1167, 1172, 1179, 1194, 1217, 1227, 1249, 1256, 1275, 1284, 1303, 1310, 1327, 1336, 1353, 1367, 1373, 1381, 1388, 1390, 1395, 1408, 1415, 1419, 1430, 1475, 1477, 1484, 1500, 1502, 1513, 1516, 1523, 1524, 1590, 2970, 2980, 2991, 2994, 3014, 3026, 3038, 3044, 3049, 3066, 3068, 3074, 3082, 3093, 3096, 3104, 3517, 3533, 3533, 3544, 3646
Zero-point energy: 875.3 kJ/mol
Entropy at 298.15 K (vibrations below 60 cm^-1 counted as 60): 534.6 J/(mol K)
Rotational constants (GHz): 0.972, 0.244, 0.225

NS(=O)(=O)[C@H]1CC[C@H]2[C@@H](CCO)CNC[C@@H]2N1, C10H21N3O3S

38
NS(=O)(=O)[C@H]1CC[C@H]2[C@@H](CCO)CNC[C@@H]2N1 C10H21N3O3S
C -1.2621 1.3005 -1.6624
H -1.7755 -1.8132 -2.7509
N -0.2314 3.3160 2.6188
S 0.6743 1.9303 2.5869
N -2.0346 0.1140 -2.0001
H 2.9235 0.6529 1.5604
H -1.0357 0.6842 0.3621
H -0.5208 -0.6739 -3.2718
H 1.9888 2.9151 0.9787
H -1.0294 -3.7425 1.2028
C -0.2694 -1.4037 -1.2652
H -0.1705 2.9624 0.0465
O -0.4452 -4.2855 -0.7144
H -1.1963 3.1014 2.8277
H -1.2158 -1.3980 0.7070
C -0.4515 -3.3502 0.3620
C -1.0819 -2.0702 -0.1416
O -0.2473 0.8368 2.6876
H 2.1992 -1.2544 0.0646
H 0.9493 -0.8019 1.2193
O 1.7489 2.0815 3.5210
C 1.3848 2.0079 0.9146
C -0.3828 0.9786 -0.4654
H 0.5697 -3.1643 0.7075
H 1.1429 0.1480 -1.6659
H -2.7003 0.3307 -2.7282
H 0.1583 3.9823 3.2709
C 0.5433 -0.1848 -0.8080
H -0.6128 1.6395 -2.4842
H -0.0030 -5.0826 -0.4204
C 1.5020 -0.4612 0.3431
H 0.4306 -2.1466 -1.6573
H -2.0832 -2.3068 -0.5048
H -1.9491 2.1132 -1.4167
H 2.9368 1.0602 -0.1525
C -1.1607 -0.9738 -2.4267
N 0.4179 2.1583 -0.1319
C 2.2889 0.8000 0.6868

Vibrational wavenumbers, cm⁻¹: 32, 44, 52, 80, 118, 144, 176, 205, 209, 214, 252, 268, 277, 289, 309, 335, 360, 397, 409, 416, 445, 457, 484, 508, 524, 530, 552, 645, 671, 676, 745, 767, 814, 820, 861, 876, 883, 914, 929, 935, 982, 990, 1017, 1021, 1055, 1070, 1084, 1087, 1100, 1121, 1125, 1138, 1154, 1175, 1184, 1199, 1206, 1218, 1228, 1250, 1277, 1282, 1304, 1306, 1311, 1316, 1332, 1351, 1354, 1364, 1376, 1385, 1393, 1408, 1420, 1426, 1430, 1452, 1483, 1484, 1488, 1502, 1504, 1508, 1514, 1528, 1591, 2935, 2946, 2983, 3010, 3029, 3039, 3041, 3044, 3047, 3058, 3060, 3064, 3084, 3093, 3097, 3107, 3527, 3529, 3546, 3640, 3860
Zero-point energy: 872.4 kJ/mol
Entropy at 298.15 K (vibrations below 60 cm^-1 counted as 60): 542.0 J/(mol K)
Rotational constants (GHz): 0.702, 0.279, 0.238

NS(=O)(=O)[C@H]1CC[C@H]2[C@@H]3CCN[C@H]3[C@H]2CC1, C11H20N2O2S

36
NS(=O)(=O)[C@H]1CC[C@H]2[C@@H]3CCN[C@H]3[C@H]2CC1 C11H20N2O2S
H -4.3435 -1.9826 0.9694
H 1.7366 3.6063 1.7911
H 3.3352 2.3675 -0.4416
H 0.6984 -1.5288 -2.2148
O -3.1550 0.1490 0.5789
H 3.0762 0.3576 1.0278
H 0.8931 0.1164 -2.7686
C -1.6327 -1.3453 -0.9420
C -0.9109 -0.2041 -1.6670
H 1.8070 -1.6678 0.9113
H -1.0245 0.7212 -1.1000
C 1.2767 -0.7382 0.6988
H -0.1688 -1.2163 2.1808
C -0.9210 -1.9147 0.2901
H 0.4706 1.4973 0.0880
H 0.8960 1.6520 2.4276
C 1.5107 -0.1699 -0.7610
H -1.4187 -0.0415 -2.6162
H -0.2107 -2.6667 -0.0622
N 1.8821 1.5276 2.2253
C 0.5705 -0.4841 -1.9152
O -3.9022 -0.3515 -1.7452
H -4.7930 -2.3543 -0.6033
H -1.8287 -2.1546 -1.6488
C 2.3223 2.5174 -0.0683
H 3.3765 2.9717 1.8176
N -4.0354 -2.1042 0.0155
H -1.6513 -2.4572 0.8901
C 2.3568 2.7599 1.5032
C -0.1709 -0.8870 1.1403
S -3.2645 -0.7515 -0.5291
C 2.0052 0.5534 1.1487
H 1.8805 3.3624 -0.5929
H 2.5272 -0.4379 -1.0578
C 1.5164 1.2359 -0.0981
H -0.7061 0.0625 1.1274

Vibrational wavenumbers, cm⁻¹: 41, 55, 111, 120, 162, 175, 184, 205, 214, 257, 274, 293, 335, 357, 369, 391, 420, 487, 509, 526, 543, 574, 607, 641, 669, 695, 725, 742, 794, 818, 838, 863, 879, 900, 918, 929, 950, 971, 989, 995, 1012, 1053, 1056, 1089, 1092, 1104, 1111, 1136, 1154, 1170, 1183, 1185, 1204, 1214, 1223, 1230, 1242, 1258, 1271, 1278, 1288, 1308, 1320, 1337, 1341, 1352, 1365, 1372, 1380, 1393, 1397, 1406, 1417, 1435, 1466, 1485, 1498, 1500, 1504, 1514, 1519, 1593, 3006, 3016, 3030, 3036, 3047, 3050, 3056, 3058, 3060, 3061, 3069, 3071, 3092, 3099, 3106, 3111, 3126, 3490, 3538, 3649
Zero-point energy: 829.9 kJ/mol
Entropy at 298.15 K (vibrations below 60 cm^-1 counted as 60): 501.6 J/(mol K)
Rotational constants (GHz): 1.020, 0.269, 0.262

NS(=O)(=O)[C@H]1CC[C@H]2[C@@H]3CCN[C@@H]3[C@@H]2CC1, C11H20N2O2S

36
NS(=O)(=O)[C@H]1CC[C@H]2[C@@H]3CCN[C@@H]3[C@@H]2CC1 C11H20N2O2S
S 2.1827 2.8350 0.8747
O 3.4698 2.5748 0.3083
C -0.2539 -3.5108 -0.1385
H -2.2244 -3.8742 0.6534
C -1.4665 -1.7606 -1.2249
C 1.0900 1.4935 0.4299
H -0.2968 2.5147 1.7403
C -1.1340 0.5698 1.3758
C -1.4150 -3.1568 0.7884
H -2.1984 0.8074 1.3111
H 1.3361 -0.9392 -1.1639
H -1.3994 0.3973 -1.2891
H -0.0880 -4.5849 -0.2100
H -2.2760 -1.7065 -1.9519
H 0.0576 -2.8698 -2.0924
C 0.6655 -0.1513 -1.5209
H -1.1241 -3.1527 1.8387
H 2.1954 4.4926 -0.6012
H 0.6630 2.0038 -1.5991
H 2.2529 1.2876 -1.3691
H -0.8589 2.2963 0.0958
H 1.5282 0.6728 1.0066
H -0.9202 0.3619 2.4260
H 0.6747 -3.0535 0.2262
C -0.8159 -0.6431 0.5261
C 1.2060 1.2123 -1.0765
H 1.2233 4.8316 0.7227
O 2.0332 3.0796 2.2759
C -1.8364 -1.7838 0.2863
N 1.5387 4.1262 0.0728
N -0.6953 -2.9796 -1.4284
H 0.6886 -0.1867 -2.6134
H 0.1235 -1.0821 0.8739
H -2.8636 -1.5117 0.5220
C -0.7249 -0.4129 -0.9924
C -0.3373 1.8029 0.9168

Vibrational wavenumbers, cm⁻¹: 50, 51, 80, 113, 150, 172, 197, 203, 224, 238, 279, 294, 348, 363, 381, 425, 442, 448, 475, 512, 526, 551, 577, 646, 655, 734, 763, 774, 812, 842, 860, 869, 886, 890, 928, 931, 950, 973, 1001, 1009, 1030, 1038, 1055, 1065, 1086, 1091, 1129, 1133, 1154, 1165, 1170, 1182, 1193, 1199, 1216, 1224, 1249, 1265, 1272, 1283, 1286, 1308, 1316, 1320, 1335, 1341, 1348, 1367, 1373, 1375, 1394, 1400, 1405, 1428, 1445, 1487, 1490, 1496, 1503, 1512, 1537, 1594, 2973, 3010, 3015, 3028, 3030, 3035, 3046, 3055, 3056, 3061, 3067, 3075, 3083, 3097, 3102, 3107, 3109, 3537, 3554, 3648
Zero-point energy: 828.8 kJ/mol
Entropy at 298.15 K (vibrations below 60 cm^-1 counted as 60): 504.8 J/(mol K)
Rotational constants (GHz): 1.173, 0.250, 0.237